Calculated molecules in contact (gas phase, best geometry found, against the relaxed molecules far apart, ±0.1 kcal/mol)

| pair | energy gained on contact (kcal/mol) |
| --- | --- |
| CO[C@@H](O)CN with CC(C)=O (acetone) | 1.6 |
| C=CCO[SiH3] with c1ccccc1 (benzene) | 3.8 |
| N#C/C=C/CN with Cc1ccccc1 (toluene) | 4.9 |
| CNC(=O)NF with CS (methanethiol) | 6.1 |
| C[S@@](=O)CC[SiH3] with ClC(Cl)Cl (chloroform) | 8.8 |
| N/C=C/C=C/Cl with F (hydrogen fluoride) | 9.1 |
| N#C/C=C/C#N with CC(=O)O (acetic acid) | 9.5 |
| O=C[O-] (formate) with CC(C)=O (acetone) | 15.4 |